**Calculated conformers of C=Cc1cocc1C(N)=O (gas phase, atoms numbered as in the SMILES, hydrogens last, from a machine-learned potential, ±0.4 kJ/mol)**

| conformer | shape | energy above the lowest (kJ/mol) |
| --- | --- | --- |
| 1 | C1-C2-C3-C4 46°; C6-C7-C8-N9 -164°; C7-C8-N9-H16 19° | 0.0 |
| 2 | C1-C2-C3-C4 -28°; C6-C7-C8-N9 24°; C7-C8-N9-H16 173° | 1.1 |
| 3 | C1-C2-C3-C4 147°; C6-C7-C8-N9 156°; C7-C8-N9-H16 -173° | 2.6 |
| 4 | C1-C2-C3-C4 174°; C6-C7-C8-N9 34°; C7-C8-N9-H16 175° | 3.3 |

17
C=Cc1cocc1C(N)=O conformer 1, 0.0 kJ/mol
C 1.711 1.341 -1.518
C 0.529 1.127 -0.934
C 0.368 0.488 0.374
C 1.089 0.764 1.491
O 0.661 0.023 2.548
C -0.362 -0.738 2.101
C -0.599 -0.505 0.784
C -1.631 -1.236 0.018
N -1.531 -1.150 -1.341
O -2.519 -1.862 0.568
H 2.631 1.003 -1.060
H 1.779 1.858 -2.464
H -0.378 1.450 -1.432
H 1.877 1.467 1.690
H -0.825 -1.403 2.804
H -0.666 -0.868 -1.765
H -2.135 -1.758 -1.864

17
C=Cc1cocc1C(N)=O conformer 2, 1.1 kJ/mol
C -1.222 -1.530 -2.252
C -1.193 -0.682 -1.221
C -0.206 -0.750 -0.144
C 0.455 -1.849 0.305
O 1.312 -1.533 1.316
C 1.197 -0.202 1.517
C 0.286 0.338 0.665
C -0.152 1.749 0.606
N 0.740 2.658 1.107
O -1.244 2.076 0.181
H -1.988 -1.456 -3.010
H -0.479 -2.307 -2.370
H -1.915 0.119 -1.148
H 0.409 -2.888 0.037
H 1.786 0.209 2.317
H 0.499 3.623 0.968
H 1.716 2.427 1.125

17
C=Cc1cocc1C(N)=O conformer 3, 2.6 kJ/mol
C -0.263 2.307 -0.076
C -1.075 1.304 -0.422
C -0.946 -0.096 -0.017
C -2.018 -0.907 0.194
O -1.637 -2.130 0.643
C -0.289 -2.109 0.714
C 0.207 -0.906 0.326
C 1.673 -0.714 0.201
N 2.083 0.279 -0.628
O 2.456 -1.440 0.787
H -0.471 3.315 -0.401
H 0.605 2.152 0.550
H -1.953 1.530 -1.017
H -3.076 -0.744 0.098
H 0.203 -3.010 1.029
H 3.068 0.354 -0.808
H 1.433 0.814 -1.172

17
C=Cc1cocc1C(N)=O conformer 4, 3.3 kJ/mol
C 1.937 -1.713 -0.283
C 1.096 -1.223 -1.198
C 0.108 -0.163 -1.030
C -0.619 0.327 -2.072
O -1.495 1.286 -1.673
C -1.342 1.404 -0.337
C -0.386 0.556 0.128
C 0.031 0.497 1.549
N -0.981 0.745 2.437
O 1.175 0.311 1.913
H 2.613 -2.510 -0.556
H 1.979 -1.323 0.721
H 1.121 -1.638 -2.200
H -0.622 0.090 -3.120
H -1.941 2.153 0.148
H -0.747 0.634 3.408
H -1.929 0.567 2.164